## Geometry and vibrations of Nc1cnccc1-c1ccccc1, C11H10N2 (calculated, gas phase, Å, at the energy minimum)

Frequencies (harmonic, cm-1): 60, 86, 112, 204, 271, 295, 323, 345, 413, 426, 482, 523, 583, 592, 626, 630, 658, 714, 740, 758, 791, 844, 854, 867, 922, 942, 974, 995, 1009, 1016, 1035, 1062, 1082, 1097, 1101, 1174, 1201, 1223, 1245, 1299, 1310, 1325, 1348, 1361, 1453, 1481, 1520, 1544, 1602, 1628, 1640, 1655, 1662, 3143, 3179, 3180, 3184, 3193, 3197, 3200, 3209, 3551, 3656
Zero-point energy: 489.2 kJ/mol
Entropy at 298.15 K (vibrations below 60 cm^-1 counted as 60): 415.7 J/(mol K)
Rotational constants (GHz): 1.947, 0.528, 0.445

23
Nc1cnccc1-c1ccccc1 C11H10N2
H 0.5642 -2.2470 -0.5980
H -1.9037 1.1144 -0.5951
C 0.8100 2.3440 -1.9153
C 1.9752 0.2131 -0.7533
N -1.3117 1.8870 -0.8560
C -1.5478 -0.8825 2.3283
C 0.0214 1.5435 -1.0810
C -0.8855 -0.0022 1.4804
C 0.6276 0.4366 -0.4717
H -0.6138 -3.8096 0.9059
C -0.6891 -2.7443 1.0720
H 0.3577 3.2046 -2.3975
N 2.0950 2.1307 -2.1742
H -1.9707 -2.9380 2.7844
C -0.1135 -0.4843 0.4192
C -1.4535 -2.2550 2.1257
H -0.9512 1.0640 1.6480
H -1.7183 2.4314 -1.5991
H 3.7133 0.9090 -1.8094
H -2.1322 -0.4955 3.1510
C 2.6661 1.0708 -1.5938
C -0.0232 -1.8655 0.2264
H 2.4839 -0.6250 -0.2968